Geometry (computed, gas phase, Å, at the energy minimum):

C=CC[C@H](C=C)C[C@H](C=C)OC(F)(F)F, C11H15F3O

30
C=CC[C@H](C=C)C[C@H](C=C)OC(F)(F)F
H -1.361 0.973 -2.925
F -1.853 -1.694 2.763
C -1.115 -1.125 -2.837
H -1.515 -1.894 -0.901
H 3.903 -0.507 2.623
C 0.786 -0.169 -0.477
H 0.297 0.453 -3.044
H 0.646 0.770 1.456
O -0.277 -1.098 1.421
H -1.142 -1.362 -3.895
C -0.920 -0.781 2.546
C 2.963 -0.087 2.299
C -0.641 0.262 -2.510
F -1.525 0.416 2.472
H 2.736 0.925 2.607
C 2.111 -0.784 1.553
C -1.518 -2.054 -1.971
C -0.279 2.048 -0.825
H 1.694 0.331 -0.822
F -0.123 -0.732 3.617
C -1.032 2.794 -0.017
H -1.865 -3.015 -2.321
H -1.327 0.245 -0.475
H -1.833 2.356 0.563
C -0.441 0.570 -1.025
C 0.826 -0.222 1.038
H 0.816 -1.193 -0.855
H 2.334 -1.802 1.254
H -0.867 3.858 0.082
H 0.521 2.518 -1.392

Rotational constants (GHz): 0.703, 0.401, 0.374

C=CC[C@H](C=C)C[C@@H](C=C)OC(F)(F)F, C11H15F3O

30
C=CC[C@H](C=C)C[C@@H](C=C)OC(F)(F)F
H -2.723 -1.916 -0.326
C -1.034 2.169 0.935
C -0.112 0.998 0.812
H -1.627 -0.455 1.155
C 1.662 1.285 2.357
C 0.989 0.243 -2.804
H 0.526 -1.681 1.179
H -0.172 -1.482 -2.601
C -0.777 -2.721 -0.103
F 2.035 0.963 3.584
H -2.554 -3.731 -0.589
C 0.019 -1.489 0.229
F 1.626 2.618 2.264
H 1.751 0.894 -2.393
C 0.593 -0.852 -2.158
H -0.228 3.294 -0.649
H 0.576 0.510 -3.766
H -1.693 4.030 0.203
C -2.084 -2.787 -0.353
H -1.788 2.098 1.710
H -0.196 -3.637 -0.150
H -1.376 -0.028 -0.533
F 2.626 0.877 1.513
C 1.125 -1.286 -0.828
C -0.861 -0.257 0.402
H 1.860 -0.564 -0.471
O 0.488 0.704 2.106
C -0.984 3.220 0.122
H 1.653 -2.237 -0.942
H 0.681 1.222 0.099

Rotational constants (GHz): 0.763, 0.375, 0.355

CNc1ncncn1, C4H6N4

14
CNc1ncncn1
H 2.147 1.277 -0.732
H 0.720 2.192 -1.209
H 1.690 1.367 -2.441
N -0.824 -1.404 -0.226
H -1.992 -2.624 0.931
H -0.512 0.681 2.865
C -0.106 -0.263 -0.185
C -0.604 0.078 1.970
C -1.405 -1.715 0.919
N 0.507 0.107 -1.318
H 0.376 -0.499 -2.106
N -1.343 -1.024 2.063
N 0.038 0.521 0.896
C 1.310 1.304 -1.427

Rotational constants (GHz): 5.555, 1.672, 1.295